A relaxed molecule: calculated positions (Å); atoms in the order of the SMILES, hydrogens last

atom  x (Å)   y (Å)   z (Å)
C1    -2.730  -2.657  0.309
O2    -1.719  -1.717  0.587
C3    -2.047  -0.439  0.085
C4    -0.888  0.491   0.360
C5    0.409   0.059   -0.301
Br6   0.228   0.268   -2.255
C7    1.643   0.792   0.215
C8    2.930   0.241   -0.383
C9    1.568   2.305   0.052
H10   -2.883  -2.761  -0.769
H11   -2.410  -3.610  0.720
H12   -3.678  -2.366  0.771
H13   -2.952  -0.064  0.578
H14   -2.246  -0.498  -0.990
H15   -0.712  0.515   1.440
H16   -1.156  1.499   0.045
H17   0.542   -1.013  -0.179
H18   1.649   0.566   1.287
H19   3.794   0.676   0.120
H20   2.984   -0.842  -0.276
H21   2.997   0.481   -1.444
H22   1.511   2.575   -1.002
H23   2.462   2.767   0.470
H24   0.705   2.730   0.562

Bonds of each atom but hydrogen, with their lengths:
C1: O2 1.408, H10 1.094, H11 1.086, H12 1.094
O2: C1 1.408, C3 1.412
C3: O2 1.412, C4 1.511, H13 1.097, H14 1.095
C4: C3 1.511, C5 1.518, H15 1.095, H16 1.090
C5: C4 1.518, Br6 1.973, C7 1.525, H17 1.087
Br6: C5 1.973
C7: C5 1.525, C8 1.522, C9 1.524, H18 1.096
C8: C7 1.522, H19 1.090, H20 1.090, H21 1.090
C9: C7 1.524, H22 1.090, H23 1.090, H24 1.089

SMILES: COCC[C@@H](Br)C(C)C